Relaxed molecules: calculated positions (Å); atoms in the order of the SMILES, hydrogens last

# C[S@@](=O)C[C@H](F)c1ccc(C(F)(F)F)cc1

atom x y z
C1 2.633 -2.511 2.790
S2 1.487 -3.119 1.550
O3 0.237 -3.489 2.259
C4 1.145 -1.495 0.823
C5 0.035 -1.621 -0.202
F6 0.537 -2.319 -1.291
C7 -0.463 -0.271 -0.639
C8 0.061 0.356 -1.765
C9 -0.382 1.623 -2.125
C10 -1.349 2.261 -1.358
C11 -1.791 3.648 -1.717
F12 -3.059 3.877 -1.359
F13 -1.042 4.576 -1.102
F14 -1.696 3.882 -3.029
C15 -1.880 1.638 -0.233
C16 -1.438 0.372 0.120
H17 3.503 -2.077 2.299
H18 2.122 -1.778 3.412
H19 2.933 -3.367 3.389
H20 0.826 -0.847 1.641
H21 2.047 -1.098 0.355
H22 -0.782 -2.211 0.216
H23 0.802 -0.152 -2.365
H24 0.016 2.108 -3.004
H25 -2.642 2.134 0.351
H26 -1.859 -0.124 0.985

Angles: C1–S2–O3 107°, C1–S2–C4 95°, O3–S2–C4 105°, S2–C4–C5 110°, C4–C5–F6 108°, C4–C5–C7 111°, F6–C5–C7 110°, C5–C7–C8 121°, C5–C7–C16 119°, C8–C7–C16 120°, C7–C8–C9 120°, C8–C9–C10 120°, C9–C10–C11 120°, C9–C10–C15 120°, C11–C10–C15 120°, C10–C11–F12 112°, C10–C11–F13 111°, C10–C11–F14 112°, F12–C11–F13 107°, F12–C11–F14 107°, F13–C11–F14 107°, C10–C15–C16 120°, C7–C16–C15 120°

C5 [C@H]: H22, F6, C7 anticlockwise seen from C4

# COC[C@@H](OC(C)=O)[S@@](C)=O

atom x y z
C1 -1.922 2.477 1.677
O2 -1.329 1.722 0.643
C3 -1.366 0.346 0.927
C4 -0.625 -0.368 -0.175
O5 0.751 -0.043 -0.061
C6 1.395 0.306 -1.203
C7 2.796 0.730 -0.896
O8 0.892 0.260 -2.293
S9 -0.941 -2.159 0.024
C10 0.312 -2.727 -1.120
O11 -0.500 -2.545 1.384
H12 -2.975 2.210 1.805
H13 -1.850 3.522 1.391
H14 -1.400 2.322 2.625
H15 -0.889 0.121 1.886
H16 -2.400 -0.019 0.965
H17 -0.999 -0.089 -1.160
H18 3.297 1.009 -1.816
H19 3.325 -0.088 -0.413
H20 2.781 1.568 -0.202
H21 0.137 -2.294 -2.103
H22 0.224 -3.810 -1.152
H23 1.287 -2.443 -0.729

Angles: C1–O2–C3 111°, O2–C3–C4 108°, C3–C4–O5 108°, C3–C4–S9 107°, O5–C4–S9 113°, C4–O5–C6 117°, O5–C6–C7 110°, O5–C6–O8 124°, C7–C6–O8 126°, C4–S9–C10 97°, C4–S9–O11 108°, C10–S9–O11 107°

C4 [C@@H]: H17, O5, S9 clockwise seen from C3